Calculated electron affinities of radicals (isolated molecules, 298.15 K, ±3 kJ/mol)

radical: anion, electron affinity (kJ/mol)
- COC(=O)[CH]NC(=O)c1cccc(C(C)(C)C)c1: COC(=O)[CH-]NC(=O)c1cccc(C(C)(C)C)c1, 171
- COC(=O)C[N]C(=O)c1cccc(C(C)(C)C)c1: COC(=O)C[N-]C(=O)c1cccc(C(C)(C)C)c1, 311
- COC(=O)[CH]NC(=O)c1cccc(C(C)=O)c1: COC(=O)[CH-]NC(=O)c1cccc(C(C)=O)c1, 190
- COC(=O)C[N]C(=O)c1cccc(C(C)=O)c1: COC(=O)C[N-]C(=O)c1cccc(C(C)=O)c1, 326
- [CH2]C(=O)c1cccc(C(=O)NCC(=O)OC)c1: [CH2-]C(=O)c1cccc(C(=O)NCC(=O)OC)c1, 224
- COC(=O)[CH]NC(=O)c1cccc(C(C)C)c1: COC(=O)[CH-]NC(=O)c1cccc(C(C)C)c1, 170
- COC(=O)C[N]C(=O)c1cccc(C(C)C)c1: COC(=O)C[N-]C(=O)c1cccc(C(C)C)c1, 305
- COC(=O)[CH]NC(=O)c1cccc(C(F)(F)F)c1: COC(=O)[CH-]NC(=O)c1cccc(C(F)(F)F)c1, 194
- COC(=O)C[N]C(=O)c1cccc(C(F)(F)F)c1: COC(=O)C[N-]C(=O)c1cccc(C(F)(F)F)c1, 332